## Conformers (computed, isolated molecules, atoms numbered as in the SMILES, hydrogens last, from a machine-learned potential, ±0.4 kJ/mol)

### O=C(/C=C\CO)c1ccco1

conformer  shape                                                                                                  energy above the lowest (kJ/mol)
1          O1-C2-C3-C4 -18°; C3-C4-C5-O6 71°; C4-C5-O6-H16 -71°; O1-C2-C7-C8 -2°; hydrogen bond O6-H···O1 1.97 Å  0.00
2          O1-C2-C3-C4 -14°; C3-C4-C5-O6 67°; C4-C5-O6-H16 -70°; O1-C2-C7-C8 -1°; hydrogen bond O6-H···O1 1.93 Å  0.02
3          O1-C2-C3-C4 0°; C3-C4-C5-O6 180°; C4-C5-O6-H16 -180°; O1-C2-C7-C8 1°                                   4.50
4          O1-C2-C3-C4 -8°; C3-C4-C5-O6 -168°; C4-C5-O6-H16 76°; O1-C2-C7-C8 -1°                                  7.38

### C=C[C@@H](N/C=C\[N+](=O)[O-])c1ccc(F)cc1

conformer  shape                                                                                                                       energy above the lowest (kJ/mol)
1          C1-C2-C3-N4 -2°; C2-C3-N4-C5 -81°; C3-N4-C5-C6 170°; C5-C6-N7-O8 -179°; C2-C3-C10-C11 137°; hydrogen bond N4-H···O9 1.95 Å  0.00
2          C1-C2-C3-N4 -5°; C2-C3-N4-C5 87°; C3-N4-C5-C6 -168°; C5-C6-N7-O8 179°; C2-C3-C10-C11 -25°; hydrogen bond N4-H···O9 1.93 Å   0.31
3          C1-C2-C3-N4 -11°; C2-C3-N4-C5 160°; C3-N4-C5-C6 169°; C5-C6-N7-O8 0°; C2-C3-C10-C11 122°; hydrogen bond N4-H···O8 1.93 Å    0.38
4          C1-C2-C3-N4 120°; C2-C3-N4-C5 -45°; C3-N4-C5-C6 -171°; C5-C6-N7-O8 0°; C2-C3-C10-C11 102°; hydrogen bond N4-H···O8 1.95 Å   0.57

### COc1ccc([C@@H](CCC#N)C(=O)O)cc1

conformer  shape                                                                                          energy above the lowest (kJ/mol)
1          C1-O2-C3-C4 2°; C5-C6-C7-C8 112°; C6-C7-C8-C9 -57°; C7-C8-C9-C10 -57°; C6-C7-C12-O13 -96°      0.00
2          C1-O2-C3-C4 0°; C5-C6-C7-C8 -66°; C6-C7-C8-C9 -58°; C7-C8-C9-C10 -59°; C6-C7-C12-O13 -94°      0.91
3          C1-O2-C3-C4 -180°; C5-C6-C7-C8 -65°; C6-C7-C8-C9 -175°; C7-C8-C9-C10 59°; C6-C7-C12-O13 -100°  2.18
4          C1-O2-C3-C4 -179°; C5-C6-C7-C8 -61°; C6-C7-C8-C9 -59°; C7-C8-C9-C10 -179°; C6-C7-C12-O13 -92°  6.44
5          C1-O2-C3-C4 -180°; C5-C6-C7-C8 -63°; C6-C7-C8-C9 -176°; C7-C8-C9-C10 177°; C6-C7-C12-O13 -95°  6.65